# Calculated proton affinities (isolated molecules, 298.15 K, from a machine-learned potential, ±2 kJ/mol)

## C=Cc1cccnc1C(=O)OC

ion formed: atom, proton affinity (kJ/mol)
- C=Cc1ccc[nH+]c1C(=O)OC: N, 955
- C=Cc1cccnc1C(=[OH+])OC: O, 899

## C=Cc1cccnc1C(C)(C)C

- C=Cc1ccc[nH+]c1C(C)(C)C: N, 972